**Geometry (calculated, gas phase, Å, at the energy minimum)**

49
C15H29NO3Si
C 2.00 0.77 -0.65
C 1.03 1.97 -0.76
O -1.84 -0.37 1.64
H -2.82 -3.85 -0.42
H 2.20 -0.19 2.72
H -1.31 3.00 -2.07
C -2.18 -3.01 -0.18
C 0.13 0.77 -2.78
H 1.10 4.82 -2.61
H -0.55 3.21 -3.63
H -2.25 -3.34 3.83
C 1.75 -0.27 1.72
H 1.77 -1.31 1.44
H -3.39 -4.09 2.72
C 2.59 0.55 0.74
C -0.35 3.21 -2.55
H -0.96 1.23 -0.24
H 2.10 -1.31 -1.24
C -0.21 1.93 0.14
H 0.12 -4.84 2.54
H 0.49 -0.79 -0.72
C 0.65 2.10 -2.25
O 1.07 -0.28 -2.62
H -0.07 0.84 -3.85
O -0.30 -2.01 1.78
C 0.04 1.56 1.60
H 0.27 4.67 -1.07
H 0.38 -4.74 0.80
H 2.84 1.03 -1.31
H -2.78 -2.10 -0.22
H 1.61 2.85 -0.47
H -3.29 -2.32 2.84
H 2.84 1.53 1.17
H 1.57 2.32 -2.80
H -0.86 1.76 2.18
C -0.67 -0.71 1.72
H -0.68 2.92 0.12
H 0.85 2.15 2.03
C 1.39 -0.48 -1.26
C 0.14 4.60 -2.14
Si -1.44 -3.23 1.51
H -0.57 5.37 -2.44
H -0.99 -5.65 1.43
H 3.55 0.02 0.64
C -0.38 -4.75 1.58
H -0.81 0.50 -2.28
C -2.71 -3.24 2.85
N 0.36 0.15 1.76
H -1.41 -2.95 -0.94

Structure: CC[C@@H]1COC[C@@H]2CCN(C(=O)O[Si](C)(C)C)CC[C@H]12

49
C15H29NO3Si
C -1.81 -1.71 -0.34
H 0.32 1.19 1.67
O 0.80 -2.60 2.04
H 1.03 0.24 -0.53
H -1.36 1.05 1.17
H 2.75 -1.20 4.82
H -0.35 -0.28 -2.22
C 0.10 0.80 -0.43
H -2.64 3.94 -3.24
H 4.92 -2.77 1.43
C -0.90 0.38 -1.54
H -0.45 2.05 -2.79
H -3.87 -1.27 -2.06
C -1.35 1.59 -2.38
H -2.35 -1.45 -2.97
H 3.26 -3.32 1.15
C 3.91 -2.44 1.18
O -3.32 0.36 -3.09
H -1.14 4.39 -2.42
C -2.18 1.08 -3.54
C 3.18 -1.92 4.12
H 0.36 1.85 -0.58
C 4.36 0.32 2.41
H -1.64 2.77 -0.59
H -2.44 -1.01 1.60
C -2.13 -0.42 -1.09
Si 3.30 -1.21 2.42
H -1.57 0.43 -4.19
H -0.94 -2.21 -0.78
H -2.70 4.73 -1.67
H -2.77 0.20 -0.46
N -0.39 -0.74 1.45
C -0.36 0.64 1.02
H -2.57 1.90 -4.15
C -2.11 2.64 -1.57
H -2.66 -2.40 -0.44
H 2.54 -2.81 4.13
C -1.58 -1.52 1.16
H 4.37 0.78 1.42
C -2.15 4.00 -2.26
H 3.99 1.06 3.12
O 1.80 -0.59 1.94
H -1.46 -2.48 1.65
H -3.12 2.29 -1.39
C -2.94 -0.77 -2.34
C 0.74 -1.40 1.82
H 3.95 -2.01 0.18
H 5.39 0.08 2.68
H 4.17 -2.20 4.49

Structure: CC[C@@H]1COC[C@H]2CCN(C(=O)O[Si](C)(C)C)CC[C@H]12

17
C5H10FN
C 0.35 -1.42 -0.16
C 0.00 -0.82 1.19
H 0.09 -2.48 -0.18
H -0.27 -1.19 -2.11
C -0.22 0.64 -1.29
H -0.03 1.14 2.12
N -0.42 -0.75 -1.21
H -1.59 1.25 0.20
H 1.43 -1.34 -0.33
H -0.26 2.39 -0.07
C 0.26 0.68 1.17
H -1.05 -1.01 1.40
H -0.82 1.04 -2.11
C -0.51 1.33 0.02
H 0.59 -1.30 1.97
H 1.32 0.87 1.03
F 1.13 0.96 -1.63

Structure: F[C@@H]1CCCCN1

36
C15H18N2S
H -0.45 1.29 2.16
C 1.90 0.04 -2.48
H 1.28 0.80 -2.93
C -3.04 1.26 0.06
C -0.80 -1.33 1.76
C -4.00 -0.92 -0.25
C -0.83 1.60 1.18
N 2.82 -1.84 -2.24
C 1.70 1.32 0.74
H -0.74 -0.87 2.75
C -1.96 0.72 0.76
H -4.78 -1.56 -0.64
H 2.74 2.22 -0.90
H 3.92 -1.52 -0.44
C 0.61 -1.34 1.14
H 1.08 -2.30 1.35
C 3.25 -1.11 -1.18
C 0.32 1.55 0.15
H -2.89 -2.54 0.61
C -4.06 0.45 -0.44
N 1.99 -1.16 -3.05
H 0.58 -1.24 0.05
H -4.89 0.90 -0.97
H 3.76 1.25 0.14
H 0.11 0.76 -0.57
C 2.79 1.28 -0.35
C 2.66 0.13 -1.30
S 1.79 -0.14 1.83
H 3.06 -2.78 -2.48
H 1.94 2.14 1.42
H -3.08 2.33 -0.09
H 0.35 2.48 -0.42
H -1.10 -2.36 1.92
C -1.91 -0.67 0.96
C -2.93 -1.47 0.45
H -1.18 2.63 1.29

Structure: c1ccc2c(c1)CCS[C@@H](Cc1cn[nH]c1)CC2

18
C6H7NO4
C 2.66 -1.39 -0.44
N 0.63 -0.32 0.37
C -2.34 1.72 0.01
O -2.25 1.43 1.37
H -0.42 1.71 -0.91
H 3.25 -1.09 -1.31
H -1.57 0.60 -1.66
O 0.63 -1.17 -1.71
H 2.69 -2.47 -0.38
C -1.26 0.53 1.61
H -1.34 -0.97 0.11
C 1.23 -0.97 -0.67
C -0.78 -0.05 0.29
C -1.23 1.00 -0.72
H 3.09 -0.96 0.46
H 1.04 -0.34 1.29
O -0.86 0.27 2.70
O -3.17 2.45 -0.41

Structure: CC(=O)N[C@@H]1CC(=O)OC1=O

12
C3H5F2NS
H 1.18 1.86 0.61
N 0.36 1.40 0.24
H -0.19 -0.88 -2.49
C -0.98 -0.60 0.86
F -1.25 -0.49 2.18
C 0.36 -0.02 0.57
H 1.77 0.37 -1.06
F -0.97 -1.93 0.57
H 1.16 -0.42 1.18
C 0.73 0.44 -0.79
H -1.78 -0.12 0.30
S -0.40 0.40 -2.17

Structure: FC(F)[C@@H]1N[C@@H]1S